Computed electron affinities of radicals (isolated molecules, 298.15 K, ±1.9 kJ/mol)

radical: anion; electron affinity (kJ/mol)
[NH]N1CCC(CO)C1: [NH-]N1CCC(CO)C1; 56.3
NN1CCC(C[O])C1: NN1CCC(C[O-])C1; 200.5